## Bonds broken and formed, calculated (gas phase, 298.15 K, bond dissociation enthalpies in kJ/mol, machine-learned potential, ±1.8 kJ/mol)

NCCC(=O)CF + [H][H] -> NCCC=O + CF
Broken: C-C in NCCC(=O)CF 347.2, H-H in [H][H] 435.4
Formed: C-H in NCCC=O 375.1, C-H in CF 422.7
ΔH = 782.6 - 797.8 = -15.2 kJ/mol

NCCC=O + C -> CC(=O)CCN + [H][H]
Broken: C-H in NCCC=O 375.1, C-H in C 438.0
Formed: C-C in CC(=O)CCN 355.9, H-H in [H][H] 435.4
ΔH = 813.1 - 791.3 = 21.8 kJ/mol